Reaction thermochemistry (computed, gas phase, 298.15 K, from a machine-learned potential, ±3 kJ/mol)

| reaction | heat of reaction (kJ/mol) | ΔG (kJ/mol) |
| --- | --- | --- |
| C#Cc1nc(Br)co1 + O[N+](=O)[O-] = C#Cc1nc(Br)c([N+](=O)[O-])o1 + O | -81 | -76 |